# Electron affinities of radicals (calculated, gas phase, 298.15 K, machine-learned potential, ±2 kJ/mol)

radical	anion	electron affinity (kJ/mol)
CP(C)CC([O])[Si](C)(C)C	CP(C)CC([O-])[Si](C)(C)C	177